# Calculated geometry (gas phase, Å, at the energy minimum)

23
C6H13NO2Si
C -2.010 1.786 -2.234
C -1.714 0.321 -2.123
H -1.208 -1.992 -1.385
O -1.182 0.045 -0.906
H -2.423 1.996 -3.214
Si 1.744 1.164 0.239
H 1.590 2.633 0.177
H 3.107 0.858 0.720
H 1.175 -2.662 2.356
H -0.531 0.913 1.159
H -2.717 2.075 -1.460
H 1.492 -1.154 3.217
H 0.657 0.855 2.439
H -1.097 2.358 -2.081
H 1.585 0.598 -1.113
O -1.915 -0.506 -2.970
C -0.858 -1.284 -0.655
N 0.311 -0.964 1.515
H -0.024 -2.740 0.506
C 0.434 0.491 1.434
H 2.363 -1.513 1.716
C 1.398 -1.605 2.230
C -0.177 -1.672 0.432
SMILES: CC(=O)O/C=C\N(C)C[SiH3]